**Computed heats of reaction (isolated molecules, 298.15 K, from a machine-learned potential, ±3 kJ/mol)**

| reaction | heat of reaction (kJ/mol) |
| --- | --- |
| CC#CCN=C(CC(F)F)OC + C → C#CCN=C(CC(F)F)OC + CC | 30 |
| CC#CCN=C(CC(F)F)OC + ClCl → CC#CCN=C(CC(F)(F)Cl)OC + Cl | -94 |
| CC#CCN=C(CC(F)F)OC + [H][H] → CC#CCNC(CC(F)F)OC | -61 |
| CC#CCN=C(CC(F)F)OC + [H][H] → CC=CCN=C(CC(F)F)OC | -167 |